Geometry and vibrations, computed (isolated molecules, Å, at the energy minimum)

OCc1nc(O)cc(-c2ccccc2)n1, C11H10N2O2:

Frequencies (harmonic, cm-1): 40, 67, 80, 101, 181, 197, 218, 248, 298, 349, 407, 410, 415, 472, 530, 544, 565, 611, 626, 657, 688, 703, 707, 772, 798, 860, 875, 894, 944, 994, 1008, 1011, 1015, 1019, 1040, 1050, 1100, 1118, 1130, 1175, 1200, 1203, 1256, 1260, 1269, 1317, 1330, 1356, 1420, 1446, 1461, 1491, 1501, 1511, 1538, 1613, 1639, 1654, 1657, 3028, 3061, 3184, 3190, 3199, 3209, 3216, 3236, 3720, 3777
Zero-point energy: 122.7 kcal/mol
Entropy at 298.15 K (vibrations below 60 cm^-1 counted as 60): 462.3 J/(mol K)
Rotational constants (GHz): 0.982, 0.396, 0.287

25
OCc1nc(O)cc(-c2ccccc2)n1 C11H10N2O2
O 1.4619 1.7342 3.0691
C 0.7509 2.6938 2.3343
C 0.1307 2.1200 1.0893
N -0.5632 2.9693 0.3216
C -1.1046 2.4436 -0.7620
O -1.8185 3.2483 -1.5583
C -0.9741 1.0992 -1.1097
C -0.2238 0.3123 -0.2559
C -0.0047 -1.1270 -0.5047
C 0.2570 -1.9838 0.5662
C 0.4431 -3.3419 0.3469
C 0.3824 -3.8572 -0.9436
C 0.1349 -3.0073 -2.0163
C -0.0599 -1.6499 -1.7982
N 0.3295 0.8343 0.8606
H 1.4176 0.9216 2.5485
H -0.0493 3.1200 2.9444
H 1.4067 3.5162 2.0373
H -1.7955 4.1233 -1.1527
H -1.4619 0.7119 -1.9890
H 0.3030 -1.5757 1.5648
H 0.6359 -3.9983 1.1834
H 0.5311 -4.9140 -1.1132
H 0.1007 -3.3995 -3.0225
H -0.2299 -0.9937 -2.6403

OCCCO[SiH2]C(F)F, C4H10F2O2Si:

Frequencies (harmonic, cm-1): 37, 41, 77, 108, 135, 175, 208, 251, 276, 309, 385, 407, 505, 518, 599, 715, 760, 791, 829, 880, 899, 955, 988, 1027, 1045, 1104, 1114, 1122, 1149, 1210, 1262, 1323, 1355, 1366, 1392, 1409, 1414, 1432, 1467, 1514, 1528, 2267, 2299, 3030, 3033, 3044, 3071, 3087, 3098, 3103, 3849
Zero-point energy: 91.4 kcal/mol
Entropy at 298.15 K (vibrations below 60 cm^-1 counted as 60): 439.3 J/(mol K)
Rotational constants (GHz): 1.954, 0.872, 0.656

19
OCCCO[SiH2]C(F)F C4H10F2O2Si
O -0.6438 2.3124 -0.0904
C -1.6028 1.2726 -0.1886
C -1.3949 0.4060 -1.4189
C -0.1017 -0.3757 -1.3907
O -0.1393 -1.3198 -0.3136
Si 1.1493 -1.7206 0.5890
C 1.4564 -0.3543 1.8872
F 2.6086 -0.6103 2.5744
F 1.6409 0.8569 1.2402
H 0.1459 1.9649 0.3284
H -1.6008 0.6520 0.7112
H -2.5755 1.7574 -0.2499
H -1.3900 1.0462 -2.3029
H -2.2275 -0.2938 -1.5137
H 0.0314 -0.9276 -2.3209
H 0.7474 0.3030 -1.2757
H 2.3918 -1.8167 -0.1975
H 0.8381 -2.9606 1.3107
H 0.6665 -0.1918 2.6217

FC(F)(F)[C@@H]1N[C@@H](Oc2nnnc3nncnc23)CCO1, C9H8F3N7O2:

Frequencies (harmonic, cm-1): 22, 35, 40, 68, 83, 121, 132, 164, 182, 201, 256, 267, 286, 314, 350, 407, 412, 452, 465, 480, 524, 535, 559, 579, 582, 603, 647, 655, 699, 724, 745, 752, 797, 820, 860, 872, 881, 886, 940, 958, 967, 975, 992, 1037, 1093, 1103, 1118, 1140, 1166, 1181, 1196, 1217, 1228, 1264, 1278, 1293, 1326, 1330, 1349, 1354, 1360, 1381, 1416, 1421, 1442, 1443, 1482, 1502, 1508, 1520, 1539, 1586, 1613, 3014, 3072, 3077, 3126, 3137, 3147, 3218, 3566
Zero-point energy: 125.1 kcal/mol
Entropy at 298.15 K (vibrations below 60 cm^-1 counted as 60): 545.6 J/(mol K)
Rotational constants (GHz): 0.616, 0.171, 0.161

29
FC(F)(F)[C@@H]1N[C@@H](Oc2nnnc3nncnc23)CCO1 C9H8F3N7O2
F -0.7652 4.1420 0.9891
C 0.1799 3.2612 1.3054
F 0.4584 3.4037 2.5984
F 1.2837 3.5723 0.6115
C -0.2333 1.8209 1.0033
N -0.4019 1.6824 -0.4259
C -1.1351 0.5390 -0.8230
O -0.5204 -0.7335 -0.3653
C 0.6248 -1.0692 -0.9201
N 1.1980 -0.3143 -1.8229
N 2.3871 -0.6968 -2.4036
N 2.9885 -1.7774 -2.0882
C 2.4305 -2.5929 -1.1325
N 3.1244 -3.7215 -0.8366
N 2.6240 -4.5117 0.0660
C 1.4430 -4.1755 0.6626
N 0.7101 -3.1098 0.4331
C 1.2345 -2.2961 -0.5002
C -2.5303 0.5542 -0.2056
C -2.5823 1.5977 0.8967
O -1.4015 1.4941 1.6935
H 0.5584 1.1848 1.4155
H 0.4695 1.7683 -0.9303
H -1.1416 0.4921 -1.9073
H 1.0971 -4.8835 1.4013
H -3.2684 0.7860 -0.9725
H -2.7486 -0.4348 0.1908
H -2.6774 2.6022 0.4866
H -3.4057 1.4160 1.5804

CCc1onc(NC(=O)Nc2nonc2Cl)c1[C@@H](O)c1nnc[nH]1, C11H11ClN8O4:

Frequencies (harmonic, cm-1): 19, 26, 46, 52, 66, 75, 83, 96, 112, 129, 135, 168, 179, 199, 211, 231, 240, 273, 292, 352, 368, 387, 397, 416, 459, 472, 498, 515, 536, 551, 586, 593, 632, 654, 674, 676, 715, 722, 729, 746, 771, 786, 801, 820, 847, 850, 875, 910, 964, 971, 972, 997, 1022, 1033, 1047, 1050, 1065, 1092, 1099, 1118, 1127, 1194, 1230, 1241, 1283, 1284, 1325, 1331, 1343, 1363, 1364, 1385, 1416, 1448, 1455, 1480, 1486, 1490, 1507, 1509, 1517, 1535, 1568, 1578, 1619, 1648, 1667, 1746, 3049, 3060, 3093, 3110, 3135, 3135, 3276, 3498, 3592, 3620, 3764
Zero-point energy: 157.1 kcal/mol
Entropy at 298.15 K (vibrations below 60 cm^-1 counted as 60): 639.1 J/(mol K)
Rotational constants (GHz): 0.451, 0.111, 0.095

35
CCc1onc(NC(=O)Nc2nonc2Cl)c1[C@@H](O)c1nnc[nH]1 C11H11ClN8O4
C 3.3676 0.6200 2.5977
C 3.0631 1.5168 1.3966
C 2.2501 0.8100 0.3752
O 2.8870 -0.0889 -0.3959
N 1.9786 -0.6926 -1.2409
C 0.8248 -0.1369 -0.9616
N -0.2499 -0.5535 -1.7648
C -1.4458 -0.9254 -1.2746
O -1.8110 -0.7805 -0.1123
N -2.3346 -1.4887 -2.1781
C -2.1485 -1.7861 -3.5007
N -1.0735 -1.5575 -4.1983
O -1.3492 -2.0287 -5.4651
N -2.6058 -2.5476 -5.5394
C -3.1089 -2.4090 -4.3519
Cl -4.6660 -2.9026 -3.9151
C 0.9234 0.8460 0.0635
C -0.0793 1.7632 0.7226
O -1.2454 1.9687 -0.0428
C -0.3563 1.3108 2.1230
N 0.0633 1.9289 3.1972
N -0.3273 1.1716 4.2871
C -0.9643 0.1327 3.8170
N -1.0076 0.1657 2.4589
H 2.4460 0.3219 3.0946
H 3.9787 1.1571 3.3198
H 3.9055 -0.2730 2.2845
H 3.9890 1.8527 0.9289
H 2.5128 2.3964 1.7282
H -0.0119 -0.8105 -2.7159
H -3.2236 -1.7307 -1.7718
H 0.3846 2.7427 0.8291
H -1.7558 1.1522 -0.0128
H -1.4056 -0.6487 4.4089
H -1.4042 -0.4965 1.8093

CN(C)[C@@]1(CCO)CCCc2c[nH]nc2CC1, C13H23N3O:

Frequencies (harmonic, cm-1): 29, 50, 98, 116, 147, 167, 200, 214, 223, 250, 259, 271, 284, 314, 335, 357, 376, 399, 410, 446, 468, 487, 500, 513, 542, 604, 642, 667, 677, 692, 714, 718, 788, 801, 811, 863, 889, 911, 920, 953, 980, 989, 1015, 1035, 1041, 1070, 1077, 1093, 1110, 1120, 1128, 1132, 1159, 1172, 1189, 1195, 1218, 1226, 1238, 1261, 1263, 1281, 1294, 1312, 1322, 1342, 1358, 1367, 1376, 1387, 1393, 1404, 1407, 1412, 1444, 1468, 1478, 1484, 1490, 1493, 1498, 1502, 1506, 1507, 1514, 1515, 1523, 1527, 1528, 1549, 1604, 2983, 2993, 2995, 3026, 3038, 3044, 3048, 3049, 3063, 3064, 3068, 3079, 3084, 3087, 3090, 3093, 3094, 3137, 3146, 3149, 3256, 3535, 3690
Zero-point energy: 225.7 kcal/mol
Entropy at 298.15 K (vibrations below 60 cm^-1 counted as 60): 521.1 J/(mol K)
Rotational constants (GHz): 0.862, 0.325, 0.271

40
CN(C)[C@@]1(CCO)CCCc2c[nH]nc2CC1 C13H23N3O
C -0.4611 -2.5002 -0.9830
N -0.7450 -1.1944 -1.5696
C -2.1635 -1.1157 -1.8984
C -0.2119 0.0123 -0.8578
C -0.1022 1.1441 -1.9080
C 0.8912 0.9183 -3.0386
O 0.6049 -0.2359 -3.8045
C -1.1463 0.5507 0.2434
C -1.5039 -0.3198 1.4476
C -0.3430 -0.7136 2.3740
C 0.5972 0.4165 2.6589
C 0.6854 1.1043 3.8509
N 1.5994 2.0803 3.6762
N 2.1236 2.0855 2.4409
C 1.5228 1.0793 1.8069
C 1.9345 0.8042 0.3863
C 1.1925 -0.3233 -0.3301
H 0.6055 -2.7031 -0.9744
H -0.9307 -3.2537 -1.6136
H -0.8530 -2.6280 0.0328
H -2.3967 -1.9042 -2.6127
H -2.8168 -1.2435 -1.0265
H -2.3999 -0.1662 -2.3694
H -1.0876 1.3215 -2.3411
H 0.1678 2.0692 -1.3950
H 0.8581 1.7761 -3.7120
H 1.9114 0.8691 -2.6411
H 0.1684 -0.8487 -3.1867
H -2.0807 0.8510 -0.2367
H -0.7056 1.4786 0.6143
H -2.0309 -1.2213 1.1318
H -2.2191 0.2566 2.0402
H 0.1972 -1.5661 1.9644
H -0.7639 -1.0588 3.3200
H 0.1723 0.9627 4.7865
H 1.9128 2.7603 4.3422
H 1.8746 1.7354 -0.1779
H 2.9939 0.5422 0.4039
H 1.1532 -1.1779 0.3375
H 1.7949 -0.6435 -1.1818

CCn1nnnc1OCCOC, C6H12N4O2:

Frequencies (harmonic, cm-1): 30, 33, 43, 88, 121, 127, 175, 212, 233, 267, 301, 329, 380, 423, 516, 575, 647, 710, 748, 763, 797, 873, 920, 989, 998, 1060, 1074, 1088, 1118, 1123, 1140, 1180, 1192, 1233, 1241, 1275, 1290, 1313, 1332, 1374, 1400, 1401, 1423, 1440, 1481, 1484, 1489, 1501, 1501, 1511, 1514, 1525, 1541, 1622, 2988, 2999, 3046, 3052, 3057, 3085, 3087, 3128, 3138, 3145, 3151, 3158
Zero-point energy: 124.7 kcal/mol
Entropy at 298.15 K (vibrations below 60 cm^-1 counted as 60): 468.1 J/(mol K)
Rotational constants (GHz): 1.550, 0.532, 0.472

24
CCn1nnnc1OCCOC C6H12N4O2
C 2.8264 -0.2423 2.2928
C 2.3854 -0.8615 0.9793
N 1.9537 0.1467 0.0305
N 2.7891 0.7169 -0.8692
N 2.1033 1.6037 -1.4994
N 0.8188 1.6571 -1.0416
C 0.7664 0.7511 -0.0933
O -0.2491 0.4104 0.6848
C -1.4910 1.0717 0.3737
C -2.1484 0.4884 -0.8474
O -2.5403 -0.8316 -0.5587
C -3.1056 -1.4589 -1.6875
H 2.0034 0.3013 2.7534
H 3.1517 -1.0207 2.9802
H 3.6529 0.4456 2.1286
H 3.1964 -1.4026 0.4994
H 1.5490 -1.5423 1.1241
H -1.3027 2.1343 0.2321
H -2.1111 0.9068 1.2495
H -3.0196 1.1073 -1.0978
H -1.4610 0.5174 -1.6983
H -2.3925 -1.4947 -2.5160
H -4.0049 -0.9332 -2.0223
H -3.3702 -2.4710 -1.3970